# Conformers (computed, gas phase, atoms numbered as in the SMILES, hydrogens last, from a machine-learned potential, ±0.004 eV)

## Cc1c(/C=N\O)cncc1[C@@H](O)N(C)c1cccc2nncnc12

conformer: shape, relative energy (eV)
1: C2-C3-C4-N5 133°; C4-N5-O6-H29 -178°; C9-C10-C11-O12 -14°; C10-C11-O12-H33 -171°; C10-C11-N13-C14 -34°; hydrogen bond O12-H···N23 2.10 Å, 0.000
2: C2-C3-C4-N5 57°; C4-N5-O6-H29 175°; C9-C10-C11-O12 -2°; C10-C11-O12-H33 71°; C10-C11-N13-C14 136°; hydrogen bond O12-H···N23 2.01 Å, 0.028
3: C2-C3-C4-N5 -144°; C4-N5-O6-H29 177°; C9-C10-C11-O12 -7°; C10-C11-O12-H33 -168°; C10-C11-N13-C14 -64°; hydrogen bond O12-H···N23 1.97 Å, 0.088
4: C2-C3-C4-N5 -59°; C4-N5-O6-H29 -177°; C9-C10-C11-O12 -21°; C10-C11-O12-H33 82°; C10-C11-N13-C14 -179°; hydrogen bond O12-H···N23 1.90 Å, 0.103
5: C2-C3-C4-N5 -143°; C4-N5-O6-H29 177°; C9-C10-C11-O12 -10°; C10-C11-O12-H33 74°; C10-C11-N13-C14 178°; hydrogen bond O12-H···N23 1.89 Å, 0.116

## C=C(/C=C\C(C)=O)c1ccc(N)cc1

1: C1-C2-C3-C4 156°; C3-C4-C5-C6 -47°; C1-C2-C8-C9 -40°; C10-C11-N12-H24 -157°, 0.000
2: C1-C2-C3-C4 57°; C3-C4-C5-C6 27°; C1-C2-C8-C9 24°; C10-C11-N12-H24 -158°, 0.001
3: C1-C2-C3-C4 -52°; C3-C4-C5-C6 -36°; C1-C2-C8-C9 -27°; C10-C11-N12-H24 27°, 0.002
4: C1-C2-C3-C4 -60°; C3-C4-C5-C6 -23°; C1-C2-C8-C9 -25°; C10-C11-N12-H24 -156°, 0.002
5: C1-C2-C3-C4 156°; C3-C4-C5-C6 -47°; C1-C2-C8-C9 139°; C10-C11-N12-H24 -156°, 0.005

## CC(C)(C)C[C@@H](CN)CC=O

1: C1-C2-C5-C6 56°; C2-C5-C6-C7 140°; C5-C6-C7-N8 -67°; C6-C7-N8-H26 174°; C5-C6-C9-C10 162°, 0.000
2: C1-C2-C5-C6 56°; C2-C5-C6-C7 137°; C5-C6-C7-N8 -178°; C6-C7-N8-H26 159°; C5-C6-C9-C10 163°, 0.032
3: C1-C2-C5-C6 -56°; C2-C5-C6-C7 103°; C5-C6-C7-N8 -173°; C6-C7-N8-H26 161°; C5-C6-C9-C10 65°, 0.037
4: C1-C2-C5-C6 66°; C2-C5-C6-C7 100°; C5-C6-C7-N8 -170°; C6-C7-N8-H26 -161°; C5-C6-C9-C10 175°, 0.043
5: C1-C2-C5-C6 -65°; C2-C5-C6-C7 137°; C5-C6-C7-N8 175°; C6-C7-N8-H26 65°; C5-C6-C9-C10 -69°, 0.060

## N[C@@H](CC=O)Oc1ccccc1

1: H13-N1-C2-C3 -57°; N1-C2-C3-C4 -59°; C2-C3-C4-O5 137°; N1-C2-O6-C7 70°; C2-O6-C7-C8 -172°, 0.000
2: H13-N1-C2-C3 -49°; N1-C2-C3-C4 69°; C2-C3-C4-O5 -72°; N1-C2-O6-C7 69°; C2-O6-C7-C8 -172°; hydrogen bond N1-H···O5 2.27 Å, 0.006
3: H13-N1-C2-C3 -60°; N1-C2-C3-C4 -178°; C2-C3-C4-O5 116°; N1-C2-O6-C7 69°; C2-O6-C7-C8 11°, 0.013
4: H13-N1-C2-C3 177°; N1-C2-C3-C4 -62°; C2-C3-C4-O5 -115°; N1-C2-O6-C7 69°; C2-O6-C7-C8 -170°, 0.016
5: H13-N1-C2-C3 -59°; N1-C2-C3-C4 -61°; C2-C3-C4-O5 138°; N1-C2-O6-C7 161°; C2-O6-C7-C8 178°, 0.035